## Isomers (computed, isolated molecules, 298.15 K)

### C13H23NO3S (±0.8 kcal/mol)

isomer	relative enthalpy (kcal/mol)
CO[C@@H]1CC[C@@H](/C=N/O)[C@H]2CCSCOC[C@H]2C1	78.8
CO[C@@H]1CCC[C@@]2(C[C@@H](O)/C=N\O)CCS[C@H]2C1	62.6
CS(=O)(=O)C[C@@]12CCNCC[C@@H]3CC[C@]31COC2	56.5
O=C([C@@H]1CCC[C@@H](S)OC1)[C@@H]1CCCC[C@H]1NO	53.2
CS(=O)(=O)[C@@H]1OCC[C@H]1/N=C/C1CCCCCC1	40.0
O=C(OCCN[C@@H]1CCCOC1)[C@@H]1CCCSC1	19.9
CS/C=C\[C@@H]1C[C@@H](C(C)(C)CC(=O)O)N(CO)C1	19.7
O=C(O[C@@H]1CCC[C@@H](CCO)CC1)N1CCCS1	18.8
NS(=O)(=O)[C@@H](C(=O)C1CCCC1)C1CCCCC1	9.7
COC(=O)N1CC[C@@H]2[C@H](CO)CCC[C@@H]2CSC1	8.0
CC[C@@H](C)[C@@]1(C)O[C@@H]2CCCS[C@]2(NC(C)=O)O1	0.0

### C6H7NO3 (±0.2 kcal/mol)

isomer	relative enthalpy (kcal/mol)
N#CCC(=O)[C@@H](O)[C@H]1CO1	1.1
N#CCC(=O)[C@@H](O)[C@@H]1CO1	0.0

### C10H15N3O (±0.2 kcal/mol)

isomer	relative enthalpy (kcal/mol)
CO[C@@H]1c2cncc(N)c2[C@@H]1N(C)C	1.1
CO[C@@H]1c2cncc(N)c2[C@H]1N(C)C	0.0